# Geometry and vibrations, computed (gas phase, Å, at the energy minimum)

## OCn1c(B(O)O)cnc1Cn1nnnc1CNc1cnccn1, C11H14BN9O3

38
C11H14BN9O3
C -0.87 -0.66 -0.16
N -0.37 -2.45 1.41
C -4.04 1.82 3.24
N 0.97 -0.94 -1.86
N 0.50 1.13 -1.20
H -4.59 2.67 1.35
H 3.44 -1.99 -4.81
H -1.05 0.88 4.08
H 1.96 2.09 -2.41
N 0.25 -2.58 2.53
C 0.38 -0.50 2.06
C -1.58 1.79 2.18
H 1.59 1.14 1.48
H -1.41 -1.50 -0.58
N -0.33 1.83 1.63
H -5.03 1.84 3.67
H -0.30 2.03 0.64
C 1.52 1.16 -2.10
H 3.87 1.12 -3.71
B 2.85 -0.55 -3.63
H 0.91 -2.69 -3.86
O 0.27 -2.79 -3.15
N -0.30 -1.14 1.09
C 0.72 0.96 2.10
H 1.00 1.19 3.13
O 2.76 -1.82 -4.15
O 3.82 0.26 -4.13
H -1.57 0.15 0.04
N 0.72 -1.39 2.97
C 1.85 -0.11 -2.54
N -2.57 2.26 1.41
C 0.89 -2.40 -1.98
C -1.84 1.29 3.47
C 0.19 -0.15 -1.09
H 1.91 -2.78 -1.91
C -3.79 2.28 1.96
H 0.31 -2.77 -1.14
N -3.05 1.31 4.00

Vibrational wavenumbers, cm⁻¹: 17, 30, 39, 46, 50, 57, 67, 100, 111, 143, 163, 165, 192, 211, 230, 266, 302, 327, 342, 363, 376, 423, 425, 466, 488, 501, 513, 549, 553, 570, 574, 594, 634, 637, 676, 685, 705, 725, 741, 751, 768, 776, 790, 827, 847, 850, 869, 924, 954, 967, 980, 994, 999, 1011, 1020, 1037, 1071, 1077, 1098, 1117, 1130, 1154, 1171, 1183, 1206, 1222, 1245, 1259, 1278, 1280, 1296, 1322, 1330, 1349, 1363, 1378, 1384, 1394, 1421, 1441, 1459, 1461, 1474, 1480, 1487, 1492, 1506, 1524, 1534, 1546, 1558, 1584, 1596, 1628, 3070, 3085, 3096, 3117, 3152, 3157, 3179, 3180, 3203, 3236, 3512, 3782, 3848, 3891
Zero-point energy: 7.900 eV
Entropy at 298.15 K (vibrations below 60 cm^-1 counted as 60): 629.1 J/(mol K)
Rotational constants (GHz): 0.476, 0.135, 0.123

## OCn1cc(C(F)(F)F)nn1, C4H4F3N3O

15
C4H4F3N3O
C 0.48 0.10 0.47
N 0.20 -0.72 -0.56
H 0.86 -0.44 -3.09
C -0.75 0.57 0.85
H 1.48 0.28 0.83
H 1.95 -1.77 -0.87
F -1.55 2.68 1.48
C -1.08 1.52 1.95
F 0.02 1.79 2.67
N -1.13 -0.74 -0.81
N -1.70 0.04 0.05
O 1.58 -0.63 -2.48
C 1.10 -1.43 -1.45
F -2.00 1.02 2.78
H 0.53 -2.29 -1.82

Vibrational wavenumbers, cm⁻¹: 29, 54, 91, 150, 168, 302, 337, 390, 406, 442, 482, 570, 591, 678, 740, 751, 780, 838, 988, 1011, 1061, 1105, 1123, 1183, 1194, 1208, 1246, 1290, 1344, 1406, 1417, 1438, 1494, 1515, 1621, 3090, 3162, 3296, 3828
Zero-point energy: 2.654 eV
Entropy at 298.15 K (vibrations below 60 cm^-1 counted as 60): 410.9 J/(mol K)
Rotational constants (GHz): 2.774, 0.588, 0.552

## OCn1ccnc1F, C4H5FN2O

13
C4H5FN2O
C 0.08 1.10 0.77
C 1.10 -0.74 0.21
N 2.01 -0.08 0.83
N -0.11 -0.12 0.13
O -1.44 -0.03 -1.83
H -2.16 -0.29 0.02
H -0.71 1.82 0.84
C 1.38 1.10 1.18
H 1.90 1.86 1.72
C -1.29 -0.59 -0.55
H -0.77 -0.38 -2.41
H -1.23 -1.68 -0.59
F 1.24 -1.94 -0.32

Vibrational wavenumbers, cm⁻¹: 48, 110, 259, 295, 351, 426, 532, 637, 674, 692, 736, 784, 868, 925, 1007, 1081, 1102, 1147, 1194, 1283, 1303, 1390, 1424, 1441, 1507, 1530, 1556, 1618, 3083, 3152, 3270, 3290, 3836
Zero-point energy: 2.638 eV
Entropy at 298.15 K (vibrations below 60 cm^-1 counted as 60): 351.0 J/(mol K)
Rotational constants (GHz): 3.386, 1.956, 1.345

## OCn1cnc(C#CBr)n1, C5H4BrN3O

14
C5H4BrN3O
H -0.94 -1.43 1.93
C 0.02 1.18 0.47
C 0.69 3.71 0.26
O 0.88 -2.54 -1.01
C -0.40 -2.01 -0.83
N 0.04 0.35 -0.57
H 1.39 -1.91 -1.53
N -0.38 0.61 1.64
Br 1.15 5.43 0.11
H -0.98 -2.75 -0.30
H -0.87 -1.75 -1.77
C 0.39 2.55 0.35
N -0.38 -0.81 -0.02
C -0.61 -0.64 1.29

Vibrational wavenumbers, cm⁻¹: 46, 67, 80, 124, 241, 260, 289, 325, 393, 427, 480, 536, 655, 746, 761, 825, 872, 1003, 1038, 1058, 1108, 1209, 1224, 1335, 1356, 1402, 1437, 1459, 1480, 1508, 1536, 2283, 3080, 3154, 3267, 3823
Zero-point energy: 2.534 eV
Entropy at 298.15 K (vibrations below 60 cm^-1 counted as 60): 418.6 J/(mol K)
Rotational constants (GHz): 3.736, 0.267, 0.254

## OCn1cncc1/C=N\O, C5H7N3O2

17
C5H7N3O2
N -0.56 0.07 -2.34
H 0.04 -1.97 -2.24
H 1.62 -1.44 0.95
N 0.21 -0.81 -0.46
C -0.10 -1.01 -1.76
C -0.07 0.52 -0.17
N 0.00 2.26 1.56
C 0.13 1.05 1.15
H -0.87 2.03 -1.55
O -0.40 3.10 0.52
H -0.97 -2.50 1.06
H -0.45 3.95 0.96
C -0.55 1.03 -1.36
H 1.00 -2.68 -0.16
C 0.73 -1.81 0.45
H 0.43 0.37 1.94
O -0.17 -2.15 1.46

Vibrational wavenumbers, cm⁻¹: 66, 87, 136, 189, 198, 249, 330, 401, 423, 448, 555, 597, 659, 679, 738, 834, 863, 880, 899, 928, 963, 1016, 1096, 1152, 1177, 1224, 1261, 1305, 1347, 1367, 1384, 1413, 1437, 1449, 1508, 1530, 1573, 1691, 3059, 3132, 3197, 3245, 3303, 3831, 3842
Zero-point energy: 3.575 eV
Entropy at 298.15 K (vibrations below 60 cm^-1 counted as 60): 395.8 J/(mol K)
Rotational constants (GHz): 1.969, 1.129, 0.749

## OCn1nc(CC2(Cl)NCCN2)cc1O, C8H13ClN4O2

28
C8H13ClN4O2
H -2.92 -0.39 -2.72
H -2.51 0.48 0.91
H 2.78 -2.19 0.88
H 0.22 1.09 -3.55
Cl 2.15 1.15 3.26
H 1.15 -2.05 0.18
C 1.18 -1.87 2.33
C 0.30 1.55 1.31
N 0.02 1.22 -1.09
C -0.82 0.82 -3.35
H 0.01 -0.46 3.33
C -0.52 1.16 0.12
N 0.33 -0.69 2.40
H 0.59 -2.78 2.41
O -1.20 -0.41 -3.94
C 1.10 0.37 1.84
H 0.99 2.33 1.03
H -1.49 1.56 -3.78
C 1.82 -1.68 0.96
H 1.95 -1.87 3.11
O -3.19 -0.00 -1.87
C -2.08 0.44 -1.24
C -1.85 0.67 0.09
N -0.96 0.77 -1.92
H -0.55 -1.07 -3.69
N 1.97 -0.23 0.90
H 1.86 0.17 -0.02
H -0.33 1.92 2.11

Vibrational wavenumbers, cm⁻¹: 14, 40, 60, 74, 115, 142, 193, 198, 232, 240, 263, 292, 335, 356, 379, 387, 456, 501, 520, 547, 625, 628, 664, 684, 692, 748, 774, 789, 819, 861, 919, 926, 949, 972, 1002, 1025, 1060, 1072, 1094, 1135, 1142, 1163, 1185, 1210, 1222, 1226, 1270, 1293, 1310, 1331, 1340, 1364, 1387, 1405, 1419, 1440, 1455, 1471, 1509, 1516, 1517, 1521, 1530, 1555, 1645, 3018, 3026, 3079, 3084, 3102, 3123, 3140, 3142, 3282, 3564, 3567, 3735, 3823
Zero-point energy: 6.192 eV
Entropy at 298.15 K (vibrations below 60 cm^-1 counted as 60): 505.2 J/(mol K)
Rotational constants (GHz): 1.119, 0.279, 0.270